Geometry and vibrations of CC(=O)C[C@H]1N[C@H]1[N+](=O)[O-], C5H8N2O3, computed (gas phase, Å, at the energy minimum):

Vibrational wavenumbers, cm⁻¹: 25, 36, 71, 105, 150, 220, 291, 336, 378, 447, 477, 503, 592, 697, 753, 824, 840, 850, 887, 920, 979, 1014, 1050, 1101, 1143, 1183, 1200, 1216, 1269, 1291, 1357, 1371, 1400, 1404, 1456, 1471, 1481, 1487, 1610, 1778, 3042, 3047, 3097, 3116, 3168, 3179, 3234, 3483
Zero-point energy: 3.783 eV
Entropy at 298.15 K (vibrations below 60 cm^-1 counted as 60): 418.3 J/(mol K)
Rotational constants (GHz): 2.048, 0.946, 0.843

18
C5H8N2O3
C 2.6307 0.4492 -0.6706
C 1.3155 0.7913 -0.0258
O 1.2393 1.3933 1.0211
C 0.0708 0.3334 -0.7650
C -1.1847 0.6776 -0.0185
N -2.4590 -0.0003 -0.2936
C -1.8081 -0.2295 0.9727
N -1.1649 -1.5370 1.2002
O -0.8099 -1.7712 2.3407
O -1.0262 -2.2921 0.2442
H 2.6597 0.8304 -1.6914
H 3.4471 0.8690 -0.0923
H 2.7375 -0.6345 -0.7275
H 0.0575 0.8239 -1.7422
H 0.1473 -0.7364 -0.9626
H -1.2985 1.7288 0.2066
H -2.2893 -0.8147 -0.8796
H -2.2648 0.1188 1.8838